Calculated conformers (gas phase, atoms numbered as in the SMILES, hydrogens last, ±0.1 kcal/mol)

CO[C@@H]1S[C@](C)(C(C)(C)C)O[C@@H]2CC[C@](C)(C(C)=O)C[C@@H]12:

| conformer | shape | energy above the lowest (kcal/mol) |
| --- | --- | --- |
| 1 | C1-O2-C3-S4 -71°; S4-C5-C7-C8 -69°; C14-C15-C17-C18 -72° | 0.00 |
| 2 | C1-O2-C3-S4 -71°; S4-C5-C7-C8 -67°; C14-C15-C17-C18 -56° | 0.24 |
| 3 | C1-O2-C3-S4 -71°; S4-C5-C7-C8 -68°; C14-C15-C17-C18 -52° | 0.26 |
| 4 | C1-O2-C3-S4 -70°; S4-C5-C7-C8 -67°; C14-C15-C17-C18 177° | 0.67 |
| 5 | C1-O2-C3-S4 -72°; S4-C5-C7-C8 -70°; C14-C15-C17-C18 65° | 0.80 |

CO[C@@H]1S[C@@H](C)[C@@](NN)(OC)[C@@H]2NCCC[C@H]12:

| conformer | shape | energy above the lowest (kcal/mol) |
| --- | --- | --- |
| 1 | C1-O2-C3-S4 -67°; C5-C7-N8-N9 49°; C7-N8-N9-H27 67°; C5-C7-O10-C11 180°; hydrogen bond N8-H···O2 2.02 Å | 0.00 |
| 2 | C1-O2-C3-S4 -69°; C5-C7-N8-N9 46°; C7-N8-N9-H27 -96°; C5-C7-O10-C11 -176°; hydrogen bond N8-H···O2 2.04 Å | 0.33 |
| 3 | C1-O2-C3-S4 -70°; C5-C7-N8-N9 28°; C7-N8-N9-H27 151°; C5-C7-O10-C11 -78°; hydrogen bond N8-H···O2 2.09 Å | 0.63 |
| 4 | C1-O2-C3-S4 -69°; C5-C7-N8-N9 -169°; C7-N8-N9-H27 -149°; C5-C7-O10-C11 -58°; hydrogen bond N9-H···O10 2.29 Å | 3.40 |

CO[C@@H]1S[C@@H](C)[C@](NN)(OC)[C@H]2NCCC[C@H]12:

| conformer | shape | energy above the lowest (kcal/mol) |
| --- | --- | --- |
| 1 | C1-O2-C3-S4 -70°; C5-C7-N8-N9 -89°; C7-N8-N9-H27 -84°; C5-C7-O10-C11 -79°; O2 on C3 axial; C6 on C5 equatorial; N8 on C7 axial; O10 on C7 equatorial; N13 on C12 equatorial; C16 on C17 equatorial; C7 on C12 equatorial; C3 on C17 equatorial | 0.00 |
| 2 | C1-O2-C3-S4 -69°; C5-C7-N8-N9 176°; C7-N8-N9-H27 -14°; C5-C7-O10-C11 102°; O2 on C3 axial; C6 on C5 equatorial; N8 on C7 axial; O10 on C7 equatorial; N13 on C12 equatorial; C16 on C17 equatorial; C7 on C12 equatorial; C3 on C17 equatorial; hydrogen bond N9-H···N13 1.98 Å | 1.29 |
| 3 | C1-O2-C3-S4 -70°; C5-C7-N8-N9 -75°; C7-N8-N9-H27 -102°; C5-C7-O10-C11 179°; O2 on C3 axial; C6 on C5 equatorial; N8 on C7 axial; O10 on C7 equatorial; N13 on C12 equatorial; C16 on C17 equatorial; C7 on C12 equatorial; C3 on C17 equatorial | 1.40 |
| 4 | C1-O2-C3-S4 -75°; C5-C7-N8-N9 -169°; C7-N8-N9-H27 -78°; C5-C7-O10-C11 62° | 4.28 |

CO[C@@H]1S[C@H](C)[C@](NN)(OC)[C@@H]2NCCC[C@@H]12:

| conformer | shape | energy above the lowest (kcal/mol) |
| --- | --- | --- |
| 1 | C1-O2-C3-S4 -72°; C5-C7-N8-N9 61°; C7-N8-N9-H27 -154°; C5-C7-O10-C11 83°; O2 on C3 equatorial; C6 on C5 equatorial; N8 on C7 equatorial; O10 on C7 axial; N13 on C12 equatorial; C16 on C17 equatorial; C7 on C12 equatorial; C3 on C17 equatorial | 0.00 |
| 2 | C1-O2-C3-S4 -72°; C5-C7-N8-N9 58°; C7-N8-N9-H27 37°; C5-C7-O10-C11 56°; O2 on C3 equatorial; C6 on C5 equatorial; N8 on C7 equatorial; O10 on C7 axial; N13 on C12 equatorial; C16 on C17 equatorial; C7 on C12 equatorial; C3 on C17 equatorial | 0.79 |
| 3 | C1-O2-C3-S4 -66°; C5-C7-N8-N9 -180°; C7-N8-N9-H27 -39°; C5-C7-O10-C11 59° | 4.54 |
| 4 | C1-O2-C3-S4 -68°; C5-C7-N8-N9 171°; C7-N8-N9-H27 -12°; C5-C7-O10-C11 76°; hydrogen bond N9-H···N13 2.03 Å | 4.86 |
| 5 | C1-O2-C3-S4 71°; C5-C7-N8-N9 -83°; C7-N8-N9-H27 98°; C5-C7-O10-C11 177°; hydrogen bond N8-H···N13 2.12 Å; hydrogen bond N9-H···O10 2.24 Å | 8.57 |